Geometry (computed, gas phase, Å, at the energy minimum):

33
C10H10N8O4S
C -0.5865 -1.3418 1.8776
C -0.9168 -0.7313 0.5914
O 0.1604 3.0069 0.0246
H -0.3854 -2.4057 1.9257
N 2.8447 -0.3238 -2.6619
C -1.3921 -1.0439 -1.6744
N 2.3441 0.8751 -2.9316
C 1.4600 0.8999 -0.7443
N -0.5181 -0.5577 2.8833
N -2.6760 -0.7849 -1.9309
C -2.9173 -0.4556 -3.1977
N -0.3900 -0.9615 -2.5519
N -2.0154 -0.3580 -4.1731
C -0.7685 -0.6090 -3.7788
N 1.9614 -0.2811 -0.4484
H 3.0596 -1.8238 -1.2827
H 1.3346 0.8878 3.7759
C 1.6429 1.4975 -1.9851
H -0.5482 0.5638 5.0062
O -0.1622 -1.1955 4.0400
H -1.5742 1.0845 -0.3709
N -1.0741 -1.5118 -0.4054
C 0.2546 -0.1728 4.9548
O 1.1764 1.5516 1.7652
C -1.0432 0.7707 0.5250
H 0.0160 -0.5154 -4.5190
H -3.9464 -0.2428 -3.4555
H 0.3888 -0.6890 5.8989
C 2.6349 -0.8460 -1.4538
S 0.4924 1.7077 0.5220
H -1.5543 1.1536 1.4089
O 1.4603 0.3830 4.5893
H 1.2379 2.4695 -2.2234

Structure: O=S(=O)(CC(/C=N/OCO)=N\c1ncncn1)c1cnncn1

33
C10H10N8O4S
C -0.6742 1.1610 1.5770
H -0.3718 -1.1910 -3.8793
H 1.2190 -1.6993 2.8198
S -3.1320 0.8306 -0.6008
N -1.6306 -0.3012 -2.4964
N 2.1796 1.9599 0.8476
C -0.8140 -1.2800 -2.8986
H 1.8189 -2.1744 1.1879
H -2.2071 -1.7349 0.4796
O 0.5576 -0.6404 1.1901
N 2.3065 0.3966 -0.9384
H 4.0885 -0.6189 -1.0753
H -1.7275 2.5347 -1.4175
C -2.1309 -0.4836 -1.2917
O -0.0503 -2.8272 1.7624
H -2.4014 2.8568 0.2148
C -1.9086 2.1245 -0.4280
O -3.5109 0.3893 0.7073
C -0.6152 1.6212 0.1635
C 3.4245 1.6009 1.1541
C 0.9538 -1.8820 1.7831
N -0.9801 -2.5164 -0.9866
N 4.1527 0.6806 0.5274
C 3.5345 0.1233 -0.5157
N 0.3895 1.6397 -0.6202
N -0.1733 0.1027 2.0962
O -4.1013 1.2515 -1.5560
C 1.6716 1.3013 -0.1918
N -0.4664 -2.3607 -2.1999
H -1.2790 1.7420 2.2610
H 3.8825 2.1042 1.9952
H -0.1830 -3.1146 0.8489
C -1.8213 -1.5962 -0.5193

Structure: O=S(=O)(CC(/C=N\OCO)=N/c1ncncn1)c1cnncn1

33
C10H10N8O4S
O 1.4351 -2.2921 1.0427
H 3.1145 2.5425 4.2533
H -0.9340 -2.7168 -3.3736
H 1.1239 -0.0773 -0.9037
O 3.6013 1.7347 4.0704
H -3.2793 -0.0783 -3.2140
C -0.2943 1.0047 -3.7283
C 0.2562 1.3618 0.4592
N -2.5214 -2.7876 -2.0790
S 0.3999 -1.3142 0.9529
C -0.8756 1.3141 -1.5923
C 2.6805 0.7189 3.8963
N -0.3215 -2.0795 -1.4998
N 0.0682 1.4484 -2.5258
C -0.7763 -1.8787 -0.2790
N -2.9626 -2.5673 -0.8451
N -2.0859 0.7802 -1.7752
H 2.0874 0.2247 0.5620
O -0.3801 -0.9444 2.0935
H -0.2808 2.9507 1.8197
H -2.4814 -1.9221 1.0574
C -1.2423 -2.5368 -2.3539
H 1.9379 0.6907 4.6929
C 1.0826 0.1410 0.1616
H 0.4400 1.0915 -4.5182
C -2.1039 -2.1101 0.0640
N 1.1353 1.9137 2.7504
H 3.2200 -0.2186 3.8200
N -1.4658 0.4601 -4.0456
N -0.6259 1.8439 -0.3314
C -2.3148 0.3724 -3.0197
O 1.9811 0.8286 2.6568
C 0.3821 2.1010 1.7313

Structure: O=S(=O)(CC(/C=N\OCO)=N\c1ncncn1)c1cnncn1

25
C10H13NO
H 0.4344 1.8945 -2.2514
H -0.4842 0.2305 -1.6370
C -2.2516 -1.0821 1.6652
C -0.5860 -2.8159 1.7357
H 0.8750 -2.7743 0.1607
C 1.9893 0.7717 -1.2379
O -0.0969 2.2800 0.3281
C -0.5485 -1.1874 -0.0485
N 1.4972 -0.3894 -1.0693
C 0.9471 2.8780 -0.4156
H -0.1598 -3.6864 2.2144
H 3.0505 0.8626 -1.0051
H 1.8305 3.0423 0.2091
C 1.3241 2.0578 -1.6479
H 0.2149 1.4485 0.6963
H -2.1602 -2.5962 3.1827
H 2.0345 2.6335 -2.2443
C -1.7119 -2.2029 2.2812
H 0.0272 -1.3998 -2.0922
H -3.1203 -0.5960 2.0861
H -2.0803 0.3088 0.0359
C -0.0077 -2.3111 0.5795
C 0.0807 -0.6426 -1.3074
H 0.5714 3.8512 -0.7235
C -1.6693 -0.5751 0.5053

Structure: OCC/C=N\Cc1ccccc1

18
C7H9NS
H 2.0244 -1.3008 0.7631
H -0.4659 2.1516 0.2992
H 2.5343 0.7799 1.9611
C -1.0293 -1.0381 -0.6988
C 1.1116 -0.8427 0.4056
H -2.9180 0.4229 -1.6643
C 0.1493 -1.6159 -0.2409
H 1.4931 2.1969 1.7999
C -0.2867 1.0949 0.1414
C 0.8953 0.5194 0.5959
S 0.4976 -3.3325 -0.4490
N -2.4622 0.8986 -0.9038
C 1.9440 1.3665 1.2599
H 2.6264 1.7828 0.5181
H -2.4133 1.8896 -1.0694
H -0.6669 -3.6592 -1.0169
C -1.2526 0.3255 -0.5076
H -1.7811 -1.6394 -1.1935

Structure: Cc1cc(N)cc(S)c1